# Calculated conformers (isolated molecules, atoms numbered as in the SMILES, hydrogens last, ±0.004 eV)

## C=CCC#CCF

conformer,shape,ΔE (eV)
1,C1-C2-C3-C4 0°,0.000
2,C1-C2-C3-C4 124°,0.018

## C=CCC#CC[S@](C)=O

conformer,shape,ΔE (eV)
1,C1-C2-C3-C4 5°; C5-C6-S7-C8 59°,0.000
2,C1-C2-C3-C4 2°; C5-C6-S7-C8 -66°,0.001
3,C1-C2-C3-C4 1°; C5-C6-S7-C8 -67°,0.007
4,C1-C2-C3-C4 1°; C5-C6-S7-C8 -67°,0.010
5,C1-C2-C3-C4 1°; C5-C6-S7-C8 -68°,0.013

## C=CCC#CCc1ccc(C(F)(F)F)cc1

conformer,shape,ΔE (eV)
1,C1-C2-C3-C4 0°; C5-C6-C7-C8 91°; C9-C10-C11-F12 -51°,0.000
2,C1-C2-C3-C4 0°; C5-C6-C7-C8 92°; C9-C10-C11-F12 144°,0.000
3,C1-C2-C3-C4 1°; C5-C6-C7-C8 -90°; C9-C10-C11-F12 151°,0.018
4,C1-C2-C3-C4 -1°; C5-C6-C7-C8 -88°; C9-C10-C11-F12 152°,0.018
5,C1-C2-C3-C4 1°; C5-C6-C7-C8 -90°; C9-C10-C11-F12 31°,0.018

## C=CCC#CCc1ccc(F)cc1

conformer,shape,ΔE (eV)
1,C1-C2-C3-C4 3°; C5-C6-C7-C8 -159°,0.000
2,C1-C2-C3-C4 1°; C5-C6-C7-C8 -88°,0.021
3,C1-C2-C3-C4 -1°; C5-C6-C7-C8 -88°,0.040
4,C1-C2-C3-C4 0°; C5-C6-C7-C8 -91°,0.040
5,C1-C2-C3-C4 -1°; C5-C6-C7-C8 91°,0.040

## C=CCC#CCc1ccccc1

conformer,shape,ΔE (eV)
1,C1-C2-C3-C4 -1°; C5-C6-C7-C8 -30°,0.000
2,C1-C2-C3-C4 1°; C5-C6-C7-C8 -176°,0.003
3,C1-C2-C3-C4 0°; C5-C6-C7-C8 -83°,0.018
4,C1-C2-C3-C4 0°; C5-C6-C7-C8 -91°,0.039
5,C1-C2-C3-C4 0°; C5-C6-C7-C8 -89°,0.040

## C=CCC#C[S@](C)=O

conformer,shape,ΔE (eV)
1,C1-C2-C3-C4 1°,0.000
2,C1-C2-C3-C4 -124°,0.027
3,C1-C2-C3-C4 122°,0.031
4,C1-C2-C3-C4 -123°,0.040